# Geometry (calculated, gas phase, Å, at the energy minimum)

## C1C[C@@H]2NNC[C@@H]2N1, C5H11N3

Rotational constants (GHz): 3.715, 2.104, 1.616

19
C1C[C@@H]2NNC[C@@H]2N1
C 0.9625 -0.7088 -1.5344
C 0.3314 0.6717 -1.4581
C -0.7627 0.5181 -0.3915
N -0.7460 1.6138 0.5970
N -0.0352 1.1384 1.7523
C -0.3328 -0.2952 1.8278
C -0.3811 -0.7727 0.3819
N 0.9490 -1.1077 -0.1281
H 0.3575 -1.3714 -2.1687
H 1.9794 -0.6972 -1.9229
H 1.0633 1.3931 -1.0963
H -0.0576 1.0250 -2.4105
H -1.7522 0.4514 -0.8411
H -1.6897 1.7889 0.9190
H 0.9482 1.2441 1.5282
H 0.4231 -0.8123 2.4164
H -1.3061 -0.4186 2.3073
H -1.1121 -1.5730 0.2251
H 1.1612 -2.0877 -0.0033

## C1C[C@@H]2NNC[C@H]2N1, C5H11N3

Rotational constants (GHz): 4.156, 1.895, 1.400

19
C1C[C@@H]2NNC[C@H]2N1
C 0.6684 1.7827 0.7521
C -0.3923 1.6193 -0.3773
C -0.1651 0.1743 -0.7627
N -1.1351 -0.6973 -1.3979
N -0.7321 -2.0321 -0.9328
C 0.2865 -1.8946 0.1666
C 0.0778 -0.4584 0.5855
N 1.1111 0.4022 1.1241
H 0.2411 2.3150 1.6039
H 1.5291 2.3507 0.4036
H -0.2436 2.3317 -1.1845
H -1.4008 1.7514 0.0184
H 0.7703 0.0993 -1.3259
H -2.0415 -0.5370 -0.9703
H -0.2935 -2.4681 -1.7312
H 0.0724 -2.6269 0.9423
H 1.3081 -2.0337 -0.1929
H -0.8643 -0.3971 1.1533
H 1.2035 0.3184 2.1258

## C=C(SC)c1ccc(NC(C)=O)c(NO)c1, C11H14N2O2S

Rotational constants (GHz): 1.063, 0.222, 0.189

30
C=C(SC)c1ccc(NC(C)=O)c(NO)c1
C 0.2781 2.5087 -2.8676
C -0.4041 2.2449 -1.7442
S -1.7313 3.2147 -1.1224
C -1.9450 4.4362 -2.4175
C -0.0837 1.0817 -0.8865
C 1.2398 0.7156 -0.6490
C 1.5672 -0.3878 0.1311
C 0.5564 -1.1594 0.7024
N 0.7733 -2.3001 1.4739
C 1.9686 -2.8678 1.8288
C 1.8278 -4.1440 2.6226
O 3.0538 -2.4135 1.5225
C -0.7822 -0.7833 0.4909
N -1.8048 -1.6012 1.0447
O -1.8711 -1.4396 2.4742
C -1.0912 0.3243 -0.2836
H 1.0564 1.8314 -3.1880
H 0.0776 3.3688 -3.4863
H -2.7869 5.0533 -2.1137
H -1.0598 5.0611 -2.5119
H -2.1700 3.9571 -3.3679
H 2.0358 1.3142 -1.0691
H 2.5949 -0.6589 0.3013
H -0.0666 -2.7431 1.8085
H 2.6311 -4.1868 3.3513
H 0.8664 -4.2260 3.1252
H 1.9398 -4.9878 1.9428
H -2.7081 -1.3118 0.6884
H -1.8317 -0.4877 2.6374
H -2.1308 0.5870 -0.4383